# Calculated effects of one substituent (gas phase, 298.15 K, ±2 kJ/mol)

## Bond dissociation enthalpy

substituent,molecule,product,bond dissociation enthalpy (kJ/mol)
amino,CCCCCN,CC[CH]CCN + [H],412.4
allyl,C=CCCCCCC,C=CCCC[CH]CC + [H],413.0
dimethylamino,CCCCCN(C)C,CC[CH]CCN(C)C + [H],413.4
methoxymethyl,CCCCCCOC,CC[CH]CCCOC + [H],413.4
isopropenyl,C=C(C)CCCCC,C=C(C)CC[CH]CC + [H],413.4
isopropyl,CCCCCC(C)C,CC[CH]CCC(C)C + [H],413.8
benzyl,CCCCCCc1ccccc1,CC[CH]CCCc1ccccc1 + [H],414.1
aminomethyl,CCCCCCN,CC[CH]CCCN + [H],414.1
dimethylphosphoryl,CCCCCP(C)(C)=O,CC[CH]CCP(C)(C)=O + [H],414.8
carboxy,CCCCCC(=O)O,CC[CH]CCC(=O)O + [H],414.8
mercapto,CCCCCS,CC[CH]CCS + [H],414.8
acetamido,CCCCCNC(C)=O,CC[CH]CCNC(C)=O + [H],414.8
hydroxymethyl,CCCCCCO,CC[CH]CCCO + [H],414.9
trifluoromethyl,CCCCCC(F)(F)F,CC[CH]CCC(F)(F)F + [H],415.1
2-oxopropyl,CCCCCCC(C)=O,CC[CH]CCCC(C)=O + [H],415.1
formyl,CCCCCC=O,CC[CH]CCC=O + [H],415.2
carbamoyl,CCCCCC(N)=O,CC[CH]CCC(N)=O + [H],415.3
methylsulfonyl,CCCCCS(C)(=O)=O,CC[CH]CCS(C)(=O)=O + [H],415.3
chloro,CCCCCCl,CC[CH]CCCl + [H],415.4
nitro,CCCCC[N+](=O)[O-],CC[CH]CC[N+](=O)[O-] + [H],415.5

## Deprotonation enthalpy

substituent,molecule,product,deprotonation enthalpy (kJ/mol)
nitro,CCC(=O)Nc1cccc([N+](=O)[O-])c1,C[CH-]C(=O)Nc1cccc([N+](=O)[O-])c1,1498.8
methylsulfonyl,CCC(=O)Nc1cccc(S(C)(=O)=O)c1,C[CH-]C(=O)Nc1cccc(S(C)(=O)=O)c1,1502.1
trifluoromethyl,CCC(=O)Nc1cccc(C(F)(F)F)c1,C[CH-]C(=O)Nc1cccc(C(F)(F)F)c1,1511.1
acetyl,CCC(=O)Nc1cccc(C(C)=O)c1,C[CH-]C(=O)Nc1cccc(C(C)=O)c1,1514.8
acetoxy,CCC(=O)Nc1cccc(OC(C)=O)c1,C[CH-]C(=O)Nc1cccc(OC(C)=O)c1,1517.5
bromo,CCC(=O)Nc1cccc(Br)c1,C[CH-]C(=O)Nc1cccc(Br)c1,1517.6
acetamido,CCC(=O)Nc1cccc(NC(C)=O)c1,C[CH-]C(=O)Nc1cccc(NC(C)=O)c1,1522.2
fluoro,CCC(=O)Nc1cccc(F)c1,C[CH-]C(=O)Nc1cccc(F)c1,1523.4
mercapto,CCC(=O)Nc1cccc(S)c1,C[CH-]C(=O)Nc1cccc(S)c1,1523.9
ethynyl,C#Cc1cccc(NC(=O)CC)c1,C#Cc1cccc(NC(=O)[CH-]C)c1,1525.3
hydroxymethyl,CCC(=O)Nc1cccc(CO)c1,C[CH-]C(=O)Nc1cccc(CO)c1,1526.0
hydroxy,CCC(=O)Nc1cccc(O)c1,C[CH-]C(=O)Nc1cccc(O)c1,1528.7
phenyl,CCC(=O)Nc1cccc(-c2ccccc2)c1,C[CH-]C(=O)Nc1cccc(-c2ccccc2)c1,1529.0
benzyl,CCC(=O)Nc1cccc(Cc2ccccc2)c1,C[CH-]C(=O)Nc1cccc(Cc2ccccc2)c1,1530.4
vinyl,C=Cc1cccc(NC(=O)CC)c1,C=Cc1cccc(NC(=O)[CH-]C)c1,1533.0
cyclopropyl,CCC(=O)Nc1cccc(C2CC2)c1,C[CH-]C(=O)Nc1cccc(C2CC2)c1,1535.6
tert-butyl,CCC(=O)Nc1cccc(C(C)(C)C)c1,C[CH-]C(=O)Nc1cccc(C(C)(C)C)c1,1536.7
isopropyl,CCC(=O)Nc1cccc(C(C)C)c1,C[CH-]C(=O)Nc1cccc(C(C)C)c1,1538.9
ethyl,CCC(=O)Nc1cccc(CC)c1,C[CH-]C(=O)Nc1cccc(CC)c1,1538.9
methyl,CCC(=O)Nc1cccc(C)c1,C[CH-]C(=O)Nc1cccc(C)c1,1540.2

substituent,molecule,product,deprotonation enthalpy (kJ/mol)
carbamoyl,NC(=O)CC(=O)C(O)S,NC(=O)CC(=O)[C-](O)S,1413.3
trifluoromethoxy,O=C(COC(F)(F)F)C(O)S,O=C(COC(F)(F)F)[C-](O)S,1426.3
chloromethyl,O=C(CCCl)C(O)S,O=C(CCCl)[C-](O)S,1443.5
silyl,O=C(C[SiH3])C(O)S,O=C(C[SiH3])[C-](O)S,1457.4
phenyl,O=C(Cc1ccccc1)C(O)S,O=C(Cc1ccccc1)[C-](O)S,1460.5
methyl,CCC(=O)C(O)S,CCC(=O)[C-](O)S,1479.0
H,CC(=O)C(O)S,CC(=O)[C-](O)S,1480.2